# Computed enthalpies of homolysis (gas phase, 298.15 K, ±0.5 kcal/mol)

## C#Cc1cc(S(C)(=O)=O)[nH]n1

bond: radicals formed | enthalpy of homolysis (kcal/mol)
- C-C: [C]#C + CS(=O)(=O)c1c[c]n[nH]1 | 143.5
- C-S: C#Cc1c[c][nH]n1 + C[S](=O)=O | 86.7
- C-S: C#Cc1cc([S](=O)=O)[nH]n1 + methyl radical ([CH3]) | 73.6
- C-H: [C]#Cc1cc(S(C)(=O)=O)[nH]n1 + hydrogen atom ([H]) | 132.3
- C-H: C#Cc1[c]c(S(C)(=O)=O)[nH]n1 + hydrogen atom ([H]) | 122.5
- C-H: C#Cc1cc(S([CH2])(=O)=O)[nH]n1 + hydrogen atom ([H]) | 104.2
- N-H: C#CC1=N[N]C(S(C)(=O)=O)=C1 + hydrogen atom ([H]) | 105.8

## C=C(C)c1cc(B(O)O)[nH]n1

- C-C: C=[C]c1cc(B(O)O)[nH]n1 + methyl radical ([CH3]) | 98.8
- C-C: C=[C]C + OB(O)c1c[c]n[nH]1 | 120.3
- C-B: C=C(C)c1c[c][nH]n1 + O[B]O | 128.2
- B-O: C=C(C)c1cc([B]O)[nH]n1 + hydroxyl radical ([OH]) | 150.2
- C-H: [CH]=C(C)c1cc(B(O)O)[nH]n1 + hydrogen atom ([H]) | 112.0
- C-H: [CH2]C(=C)c1cc(B(O)O)[nH]n1 + hydrogen atom ([H]) | 89.4
- C-H: C=C(C)c1[c]c(B(O)O)[nH]n1 + hydrogen atom ([H]) | 119.0
- O-H: C=C(C)c1cc(B([O])O)[nH]n1 + hydrogen atom ([H]) | 117.7
- N-H: C=C(C)C1=N[N]C(B(O)O)=C1 + hydrogen atom ([H]) | 100.8

## C=C(C)c1cc(C2CC2)[nH]n1

- C-C: C=[C]c1cc(C2CC2)[nH]n1 + methyl radical ([CH3]) | 98.7
- C-C: C=[C]C + [c]1cc(C2CC2)[nH]n1 | 119.8
- C-C: C=C(C)c1c[c][nH]n1 + [CH]1CC1 | 119.8
- C-H: [CH]=C(C)c1cc(C2CC2)[nH]n1 + hydrogen atom ([H]) | 112.1
- C-H: [CH2]C(=C)c1cc(C2CC2)[nH]n1 + hydrogen atom ([H]) | 89.5
- C-H: C=C(C)c1[c]c(C2CC2)[nH]n1 + hydrogen atom ([H]) | 119.8
- C-H: C=C(C)c1cc([C]2CC2)[nH]n1 + hydrogen atom ([H]) | 98.1
- C-H: C=C(C)c1cc(C2[CH]C2)[nH]n1 + hydrogen atom ([H]) | 108.5
- N-H: C=C(C)C1=N[N]C(C2CC2)=C1 + hydrogen atom ([H]) | 97.3

## C=C(C)c1cc[nH]n1

- C-C: C=[C]c1cc[nH]n1 + methyl radical ([CH3]) | 98.9
- C-C: C=[C]C + [c]1cc[nH]n1 | 120.0
- C-H: [CH]=C(C)c1cc[nH]n1 + hydrogen atom ([H]) | 112.1
- C-H: [CH2]C(=C)c1cc[nH]n1 + hydrogen atom ([H]) | 89.5
- C-H: C=C(C)c1[c]c[nH]n1 + hydrogen atom ([H]) | 120.3
- C-H: C=C(C)c1c[c][nH]n1 + hydrogen atom ([H]) | 119.4
- N-H: C=C(C)C1=N[N]C=C1 + hydrogen atom ([H]) | 101.1